## Bond dissociation enthalpy by substituent, calculated (isolated molecules, 298.15 K, ±0.6 kcal/mol)

| substituent | molecule | product | bond dissociation enthalpy (kcal/mol) |
| --- | --- | --- | --- |
| dimethylamino | CC(C)c1ccc2ccc(N(C)C)cc2n1 | CC(C)c1ccc2[c]cc(N(C)C)cc2n1 + [H] | 112.5 |
| hydroxymethyl | CC(C)c1ccc2ccc(CO)cc2n1 | CC(C)c1ccc2[c]cc(CO)cc2n1 + [H] | 112.7 |
| H | CC(C)c1ccc2ccccc2n1 | CC(C)c1ccc2[c]cccc2n1 + [H] | 112.7 |
| mercapto | CC(C)c1ccc2ccc(S)cc2n1 | CC(C)c1ccc2[c]cc(S)cc2n1 + [H] | 112.8 |
| formyl | CC(C)c1ccc2ccc(C=O)cc2n1 | CC(C)c1ccc2[c]cc(C=O)cc2n1 + [H] | 112.8 |
| ethynyl | C#Cc1ccc2ccc(C(C)C)nc2c1 | C#Cc1c[c]c2ccc(C(C)C)nc2c1 + [H] | 113.0 |
| chloro | CC(C)c1ccc2ccc(Cl)cc2n1 | CC(C)c1ccc2[c]cc(Cl)cc2n1 + [H] | 113.0 |
| fluoro | CC(C)c1ccc2ccc(F)cc2n1 | CC(C)c1ccc2[c]cc(F)cc2n1 + [H] | 113.2 |

| substituent | molecule | product | bond dissociation enthalpy (kcal/mol) |
| --- | --- | --- | --- |
| trifluoromethyl | FC(F)(F)N1CCCC1 | FC(F)(F)N1C[CH]CC1 + [H] | 97.4 |
| hydroxymethyl | OCN1CCCC1 | OCN1C[CH]CC1 + [H] | 97.5 |
| cyclopropyl | C1CCN(C2CC2)C1 | [CH]1CCN(C2CC2)C1 + [H] | 97.5 |
| vinyl | C=CN1CCCC1 | C=CN1C[CH]CC1 + [H] | 97.6 |
| mercapto | SN1CCCC1 | SN1C[CH]CC1 + [H] | 97.6 |
| methylsulfonyl | CS(=O)(=O)N1CCCC1 | CS(=O)(=O)N1C[CH]CC1 + [H] | 98.2 |
| carbamoyl | NC(=O)N1CCCC1 | NC(=O)N1C[CH]CC1 + [H] | 98.8 |
| carboxy | O=C(O)N1CCCC1 | O=C(O)N1C[CH]CC1 + [H] | 99.0 |

| substituent | molecule | product | bond dissociation enthalpy (kcal/mol) |
| --- | --- | --- | --- |
| methoxycarbonyl | COC(=O)N1CCC(NC(C)=O)CC1 | COC(=O)N1CC[C](NC(C)=O)CC1 + [H] | 95.1 |
| isopropyl | CC(=O)NC1CCN(C(C)C)CC1 | CC(=O)N[C]1CCN(C(C)C)CC1 + [H] | 95.3 |
| trifluoromethyl | CC(=O)NC1CCN(C(F)(F)F)CC1 | CC(=O)N[C]1CCN(C(F)(F)F)CC1 + [H] | 95.3 |
| methyl | CC(=O)NC1CCN(C)CC1 | CC(=O)N[C]1CCN(C)CC1 + [H] | 95.3 |
| mercapto | CC(=O)NC1CCN(S)CC1 | CC(=O)N[C]1CCN(S)CC1 + [H] | 95.3 |
| cyclopropyl | CC(=O)NC1CCN(C2CC2)CC1 | CC(=O)N[C]1CCN(C2CC2)CC1 + [H] | 95.4 |
| vinyl | C=CN1CCC(NC(C)=O)CC1 | C=CN1CC[C](NC(C)=O)CC1 + [H] | 95.4 |
| hydroxymethyl | CC(=O)NC1CCN(CO)CC1 | CC(=O)N[C]1CCN(CO)CC1 + [H] | 95.6 |